# Vibrations, calculated (gas phase, harmonic)

## Nc1cnnn1C(F)(F)F, C3H3F3N4

Harmonic vibrations (cm^-1): 37, 107, 199, 255, 282, 330, 390, 421, 482, 589, 596, 640, 690, 702, 720, 784, 799, 977, 1078, 1088, 1123, 1161, 1218, 1285, 1318, 1355, 1386, 1521, 1624, 1675, 3282, 3575, 3676
Zero-point energy: 212 kJ/mol
Entropy at 298.15 K (vibrations below 60 cm^-1 counted as 60): 377.7 J/(mol K)
Rotational constants (GHz): 2.261, 1.283, 0.955

## Nc1cnnn1CCO, C4H8N4O

Harmonic vibrations (cm^-1): 69, 136, 152, 246, 252, 285, 327, 356, 441, 503, 658, 679, 706, 738, 781, 810, 890, 979, 988, 1053, 1109, 1112, 1136, 1169, 1262, 1266, 1289, 1311, 1357, 1363, 1407, 1459, 1473, 1521, 1542, 1620, 1667, 3030, 3070, 3088, 3141, 3275, 3524, 3643, 3864
Zero-point energy: 363 kJ/mol
Entropy at 298.15 K (vibrations below 60 cm^-1 counted as 60): 377.8 J/(mol K)
Rotational constants (GHz): 2.853, 1.402, 1.076